Calculated electron affinities of radicals (gas phase, 298.15 K, machine-learned potential, ±2 kJ/mol)

radical	anion	electron affinity (kJ/mol)
[NH]C1CCCC(c2ccccc2)C1	[NH-]C1CCCC(c2ccccc2)C1	96.6
[CH2]S(=O)N=CC=CC(C)(C)C	[CH2-]S(=O)N=CC=CC(C)(C)C	171.6
C1=Cc2cccc(-c3ccccc3)c2[N]1	c1ccc(-c2cccc3cc[n-]c23)cc1	252.9